**Isomers, calculated (gas phase, 298.15 K)**

**C15H19FN4O3 (±4 kJ/mol)**

isomer: enthalpy above the lowest of these (kJ/mol)
- O=C(Nc1ccccc1)[C@H](F)C(=O)N[C@@]12CNCN[C@@H]1COC2: 0.0
- O=C(Nc1cnc(F)cc1/C=N/O)[C@]12CCNC[C@H]1COCC2: 145.2
- COc1cc(F)cn1C#CNC(=O)N[C@H]1CCN[C@H](C(C)=O)C1: 256.9

**C12H16F3NOSi (±1.2 kJ/mol)**

- C[Si](C)(C)/C(Cc1ccc(C(F)(F)F)cc1)=N/O: 0.0
- C[Si](C)(C)/C(Cc1ccc(C(F)(F)F)cc1)=N\O: 0.8

**C5H8BrNO2 (±0.8 kJ/mol)**

- COC/C=N/C(=O)CBr: 0.0
- COC/C=N\C(=O)CBr: 2.3

**C10H18N2OS (±1 kJ/mol)**

- CC(=O)N[C@H]1C[C@H]2CCCS[C@@H]2CN1: 0.0
- CC(=O)N[C@H]1C[C@@H]2CCCS[C@@H]2CN1: 9.1
- CC(=O)N[C@H]1C[C@H]2CCCS[C@H]2CN1: 24.9
- CC(=O)N[C@H]1C[C@@H]2CCCS[C@H]2CN1: 26.7

**C13H12O2 (±1 kJ/mol)**

- CC#C/C=C\c1cccc(C(=O)OC)c1: 0.0
- CC#C/C=C/c1cccc(C(=O)OC)c1: 1.6

**C4H8FNO (±0.7 kJ/mol)**

- N[C@H]1C[C@@H](F)CO1: 0.0
- N[C@H]1C[C@H](F)CO1: 1.1

**C7H15NS2 (±0.8 kJ/mol)**

- NC[C@H]1CCC[C@@H](S)[C@H]1S: 0.0
- NC[C@H]1CCC[C@@H](S)[C@@H]1S: 1.3
- NC[C@H]1CCC[C@H](S)[C@@H]1S: 2.3
- NC[C@H]1CCC[C@H](S)[C@H]1S: 4.3

**C4H5NO2 (±0.7 kJ/mol)**

- CC(=O)/N=C/C=O: 0.0
- CC(=O)/N=C\C=O: 9.9